**Reaction thermochemistry (calculated, isolated molecules, 298.15 K, machine-learned potential, ±0.7 kcal/mol)**

reaction: type, reaction enthalpy (kcal/mol), Gibbs energy of reaction (kcal/mol), log10 K
C#CCSCc1ccccc1 + hydrogen peroxide (OO) = C#CCS(=O)Cc1ccccc1 + water (O): oxidation of the sulfur atom with hydrogen peroxide, -52.8, -51.2, 37.5
C#CCSCc1ccccc1 + chlorine (ClCl) = C#CCSC(Cl)c1ccccc1 + hydrogen chloride (Cl): chlorination of a saturated carbon, -27.5, -27.0, 19.8
C#CCSCc1ccccc1 + nitric acid (O[N+](=O)[O-]) = C#CCSCc1ccc([N+](=O)[O-])cc1 + water (O): nitration of the aromatic ring with nitric acid, -30.6, -29.1, 21.4
C#CCSCc1ccccc1 + methane (C) = C#CCSC + toluene (Cc1ccccc1): exchange of groups with methane, 4.8, 1.4, -1.0